Calculated proton affinities (gas phase, 298.15 K, ±0.02 eV)

**O=P(O)(O)C=CCCc1ccccc1**

ion formed: atom; proton affinity (eV)
OP(O)(=[OH+])C=CCCc1ccccc1: O; 9.389
O=P(O)([OH2+])C=CCCc1ccccc1: O; 8.091

**CC(CCl)c1ncns1**

CC(CCl)c1[nH+]cns1: N; 9.241
CC(CCl)c1nc[nH+]s1: N; 8.953

**C#CC1COC(=O)C1C(F)(F)F**

C#CC1COC(=[OH+])C1C(F)(F)F: O; 8.278
C#CC1C[OH+]C(=O)C1C(F)(F)F: O; 7.438

**C=COC(F)(F)F**

C=C[OH+]C(F)(F)F: O; 6.827

**C=Cc1nnsn1**

C=Cc1nsn[nH+]1: N; 8.705
C=Cc1n[nH+]sn1: N; 8.329
C=Cc1nns[nH+]1: N; 8.303

**CCCC(=O)C(O)[Si](C)(C)C**

CCCC(=[OH+])C(O)[Si](C)(C)C: O; 9.199